# Computed isomers of C8H18OSi (gas phase, 298.15 K, ±0.02 eV)

isomer	relative enthalpy (eV)
C[Si](C)(C)COCC1CC1	1.336
C[Si](C)(C)CCC[C@H]1CO1	1.011
C[C@H](CC=O)C[Si](C)(C)C	0.011
C=C(C)COC[Si](C)(C)C	0.932
CC[C@H](C=O)C[Si](C)(C)C	0.000
CC(C)(C)C[C@H]([SiH3])CC=O	1.328
C=CC[C@H](CO)[Si](C)(C)C	0.641
C[Si](C)(C)[C@H]1CCCCO1	0.157